Computed positions (Å), relaxed positions (Å), forces (eV/Å, ±0.009) and work on the way back, half of force times distance (eV), distorted molecules. Atoms in the order of the SMILES, hydrogens last

# NC(=O)C[C@H](CO)CCO

atom  x (Å)   y (Å)   z (Å)   x0 (Å)  y0 (Å)  z0 (Å)  Fx (eV/Å)  Fy (eV/Å)  Fz (eV/Å)  work (eV)
N1    0.362   1.833   2.067   0.350   1.708   2.026   3.075      -1.975     -0.469     0.115
C2    0.851   1.246   0.788   0.887   1.232   0.879   6.515      1.637      11.486     0.628
O3    2.074   0.972   0.982   2.046   0.838   0.818   -1.897     -0.826     -2.539     0.290
C4    -0.001  1.180   -0.206  -0.048  1.194   -0.305  -4.827     2.249      -11.664    0.707
C5    -0.766  -0.302  -0.709  -0.689  -0.194  -0.472  2.514      5.535      12.560     1.884
C6    -1.517  -0.636  0.610   -1.582  -0.533  0.712   1.444      4.807      4.172      0.413
O7    -2.386  0.510   1.200   -2.416  0.585   1.017   2.509      -0.481     -2.314     0.156
C8    0.184   -1.250  -0.702  0.316   -1.335  -0.653  7.698      -7.924     -1.561     0.807
C9    1.239   -1.102  -1.964  1.224   -1.243  -1.871  -0.079     -4.949     3.263      0.501
O10   2.084   0.011   -1.798  2.134   -0.162  -1.846  -0.679     -1.627     -1.224     0.153
H11   -0.621  2.112   2.148   -0.639  1.872   2.080   0.714      -0.482     0.660      0.029
H12   1.222   1.568   2.880   0.900   1.664   2.864   -4.058     1.417      -3.047     0.746
H13   -0.661  2.141   -0.218  -0.839  1.931   -0.184  0.178      -2.255     0.675      0.232
H14   0.577   1.552   -1.283  0.531   1.430   -1.192  -0.999     -1.429     2.984      0.246
H15   -1.347  -0.111  -1.409  -1.318  -0.138  -1.365  -4.921     1.465      -6.553     -0.235
H16   -2.149  -1.330  0.343   -2.190  -1.406  0.467   -3.430     -4.121     -0.784     0.178
H17   -0.900  -0.917  1.617   -0.963  -0.783  1.579   -0.778     0.361      -3.128     0.108
H18   -3.083  0.062   1.619   -3.119  0.287   1.596   -1.389     -0.797     0.820      -0.074
H19   -0.196  -2.353  -0.643  -0.243  -2.273  -0.733  -0.144     1.568      -1.233     0.122
H20   0.871   -1.557  0.229   0.938   -1.420  0.243   -1.324     2.235      -1.327     0.099
H21   0.652   -1.316  -2.817  0.621   -1.131  -2.774  -0.307     1.613      -1.561     0.120
H22   1.734   -2.310  -1.977  1.768   -2.188  -1.961  -0.216     3.370      0.336      0.205
H23   2.332   -0.069  -0.874  2.330   0.067   -0.927  0.401      0.607      0.447      0.029

Sum of the work: 7.459 eV. Energy above the relaxed shape: 7.624 eV

# N#C[C@](O)(Cc1ccc(N)cc1)C1CC1

atom  x (Å)   y (Å)   z (Å)   x0 (Å)  y0 (Å)  z0 (Å)  Fx (eV/Å)  Fy (eV/Å)  Fz (eV/Å)  work (eV)
N1    2.371   -1.321  -1.039  2.362   -1.296  -1.065  -1.259     2.821      1.309      0.024
C2    1.908   -0.328  -0.575  1.890   -0.350  -0.593  1.112      -2.932     -1.413     0.035
C3    1.264   0.894   -0.020  1.271   0.868   -0.011  -0.563     -1.836     0.839      0.026
O4    1.267   0.772   1.405   1.296   0.784   1.400   1.428      1.628      -0.720     0.032
C5    -0.192  0.976   -0.524  -0.176  0.989   -0.534  0.186      0.327      0.803      0.000
C6    -1.105  -0.116  -0.044  -1.071  -0.114  -0.048  1.368      -0.411     -1.252     0.025
C7    -1.161  -1.359  -0.733  -1.161  -1.331  -0.728  0.825      2.360      -0.123     0.033
C8    -1.924  -2.344  -0.240  -1.951  -2.363  -0.251  -0.675     -3.087     -0.846     0.043
C9    -2.651  -2.231  0.934   -2.684  -2.213  0.930   -1.188     1.057      1.675      0.026
N10   -3.453  -3.256  1.435   -3.430  -3.274  1.442   0.608      0.093      0.070      0.006
C11   -2.620  -1.022  1.647   -2.603  -1.001  1.615   1.987      0.401      -2.346     0.059
C12   -1.788  0.018   1.115   -1.808  0.030   1.128   -1.985     0.854      2.845      0.043
C13   2.042   2.069   -0.410  2.070   2.088   -0.395  1.042      1.306      -0.120     0.026
C14   3.548   2.050   -0.526  3.563   2.046   -0.492  1.276      0.694      1.745      0.038
C15   2.762   2.191   -1.734  2.733   2.192   -1.738  -0.873     0.954      -0.952     0.015
H16   0.661   0.104   1.640   0.653   0.116   1.665   -1.181     -1.252     0.376      0.002
H17   -0.121  0.974   -1.580  -0.142  1.014   -1.624  -0.175     0.148      -1.233     0.032
H18   -0.523  1.961   -0.179  -0.544  1.955   -0.186  -0.193     -0.169     -0.149     0.003
H19   -0.608  -1.440  -1.661  -0.599  -1.475  -1.641  -0.078     -0.270     0.079      0.005
H20   -1.981  -3.308  -0.806  -2.001  -3.300  -0.793  0.016      0.886      0.606      0.007
H21   -3.743  -3.910  0.753   -3.732  -3.942  0.754   -0.326     -0.637     -0.484     0.008
H22   -4.191  -2.994  2.065   -4.183  -3.001  2.050   0.102      0.128      -0.113     0.001
H23   -3.184  -0.860  2.517   -3.163  -0.865  2.530   -0.608     0.074      0.982      0.000
H24   -1.786  1.009   1.683   -1.770  0.967   1.668   0.147      -1.428     -0.909     0.038
H25   1.641   2.977   0.010   1.631   2.990   0.009   -0.122     0.138      -0.083     0.002
H26   4.056   1.122   -0.339  4.047   1.094   -0.330  -0.024     -0.275     -0.066     0.004
H27   4.121   2.917   -0.131  4.107   2.905   -0.134  -0.707     -0.673     -0.355     0.010
H28   2.739   1.363   -2.401  2.682   1.335   -2.393  -0.119     -0.541     -0.382     0.009
H29   2.723   3.162   -2.232  2.710   3.149   -2.232  -0.023     -0.358     0.216      0.002

Sum of the work: 0.554 eV. Energy above the relaxed shape: 0.557 eV

# COC(=O)C(=O)CC(=O)CC(C)=O

atom  x (Å)   y (Å)   z (Å)   x0 (Å)  y0 (Å)  z0 (Å)  Fx (eV/Å)  Fy (eV/Å)  Fz (eV/Å)  work (eV)
C1    -3.513  0.810   1.279   -3.319  0.836   1.352   6.698      -2.907     1.755      0.676
O2    -2.746  1.199   0.014   -2.797  1.107   0.042   -6.709     1.559      1.557      0.121
C3    -1.767  0.553   -0.261  -1.654  0.505   -0.225  11.365     -4.933     0.525      0.770
O4    -1.006  -0.175  0.511   -1.052  -0.230  0.520   -3.551     1.567      -1.718     0.031
C5    -0.942  0.784   -1.659  -1.139  0.817   -1.639  -11.928    4.101      -1.067     1.232
O6    -1.803  1.415   -2.460  -1.802  1.432   -2.429  5.165      -2.741     2.320      0.015
C7    0.295   0.164   -1.928  0.225   0.241   -1.921  -3.548     -1.504     -8.138     0.038
C8    1.137   0.719   -1.095  1.229   0.731   -0.896  9.338      8.217      10.956     1.569
O9    1.005   1.949   -0.457  1.103   1.807   -0.362  -0.104     -6.348     -4.054     0.253
C10   2.503   -0.122  -0.559  2.383   -0.197  -0.583  -5.231     -1.547     -1.456     0.389
C11   1.876   -1.422  0.134   1.857   -1.419  0.168   2.480      8.904      5.608      0.085
C12   1.720   -1.271  1.645   1.795   -1.301  1.662   3.025      1.356      0.196      0.095
O13   1.535   -2.322  -0.434  1.499   -2.402  -0.439  -2.611     -7.410     -5.041     0.356
H14   -3.599  -0.291  1.621   -3.509  -0.228  1.464   -0.459     1.556      -2.010     0.186
H15   -4.202  1.478   1.529   -4.237  1.405   1.419   -3.506     2.426      -0.286     -0.011
H16   -2.718  1.054   2.045   -2.607  1.157   2.108   -0.573     -0.054     -0.546     -0.052
H17   0.232   -0.915  -1.929  0.182   -0.849  -1.906  0.158      -0.289     -0.003     -0.014
H18   0.392   0.590   -3.095  0.539   0.567   -2.911  0.498      -1.315     2.657      0.296
H19   2.760   -0.608  -1.458  2.827   -0.550  -1.514  1.612      -0.023     -1.170     0.086
H20   3.203   0.310   0.089   3.108   0.354   0.012   0.719      1.242      0.263      -0.017
H21   1.283   -2.162  1.980   1.290   -2.165  2.081   -0.931     -0.895     0.846      0.041
H22   1.234   -0.317  1.946   1.267   -0.387  1.931   0.064      -0.861     -0.361     0.034
H23   2.810   -1.219  2.098   2.808   -1.230  2.061   -1.972     -0.101     -0.831     0.018

Sum of the work: 6.197 eV. Energy above the relaxed shape: 6.477 eV